Proton affinities, computed (gas phase, 298.15 K, ±2 kJ/mol)

O=C(C[N+](=O)[O-])NCBr

ion formed: atom | proton affinity (kJ/mol)
O=[N+]([O-])CC(=[OH+])NCBr: O | 819.3

O=C(C[N+](=O)[O-])NCC1CC1

O=[N+]([O-])CC(=[OH+])NCC1CC1: O | 863.8

O=C(C[N+](=O)[O-])NCCl

O=[N+]([O-])CC(=[OH+])NCCl: O | 817.6